## Computed reaction enthalpies from bond strengths (isolated molecules, 298.15 K, bond dissociation enthalpies in kJ/mol, machine-learned potential, ±1.9 kJ/mol)

NNc1ncon1 + O → NNc1noc(O)n1 + [H][H]: ΔH 43 kJ/mol
  broken: C-H in NNc1ncon1 495, O-H in O 496
  formed: C-O in NNc1noc(O)n1 513, H-H in [H][H] 435